Conformers (computed, isolated molecules, atoms numbered as in the SMILES, hydrogens last, from a machine-learned potential, ±0.004 eV)

**CC(C)(C)[C@]1(/C=C/c2ccccc2)CN[C@H]2CCNC[C@H]21**

{"conformer": "1", "shape": "C1-C2-C5-C6 55°; C2-C5-C6-C7 -97°; C6-C7-C8-C9 -153°; N15 on C16 equatorial; C5 on C21 axial", "relative_energy_ev": 0.000}
{"conformer": "2", "shape": "C1-C2-C5-C6 -40°; C2-C5-C6-C7 -100°; C6-C7-C8-C9 18°; N15 on C16 equatorial; C5 on C21 axial", "relative_energy_ev": 0.020}
{"conformer": "3", "shape": "C1-C2-C5-C6 60°; C2-C5-C6-C7 -105°; C6-C7-C8-C9 -161°", "relative_energy_ev": 0.174}

**CC(C)(C)[C@]1(/C=C/c2ccccc2)CN[C@@H]2CCNC[C@H]21**

{"conformer": "1", "shape": "C1-C2-C5-C6 56°; C2-C5-C6-C7 -107°; C6-C7-C8-C9 -159°; N15 on C16 equatorial; C5 on C21 equatorial", "relative_energy_ev": 0.000}
{"conformer": "2", "shape": "C1-C2-C5-C6 55°; C2-C5-C6-C7 -131°; C6-C7-C8-C9 -24°; N15 on C16 equatorial; C5 on C21 equatorial", "relative_energy_ev": 0.017}
{"conformer": "3", "shape": "C1-C2-C5-C6 -68°; C2-C5-C6-C7 9°; C6-C7-C8-C9 -162°; N15 on C16 equatorial; C5 on C21 equatorial", "relative_energy_ev": 0.155}
{"conformer": "4", "shape": "C1-C2-C5-C6 -44°; C2-C5-C6-C7 -101°; C6-C7-C8-C9 -157°", "relative_energy_ev": 0.217}
{"conformer": "5", "shape": "C1-C2-C5-C6 55°; C2-C5-C6-C7 -110°; C6-C7-C8-C9 22°", "relative_energy_ev": 0.243}

**CC(C)(C)[C@]1(/C=C/c2ccccc2)CN[C@@H]2CCNC[C@@H]21**

{"conformer": "1", "shape": "C1-C2-C5-C6 167°; C2-C5-C6-C7 -114°; C6-C7-C8-C9 19°; N15 on C16 axial; C5 on C21 equatorial", "relative_energy_ev": 0.000}
{"conformer": "2", "shape": "C1-C2-C5-C6 -72°; C2-C5-C6-C7 -120°; C6-C7-C8-C9 -22°; N15 on C16 axial; C5 on C21 equatorial", "relative_energy_ev": 0.003}
{"conformer": "3", "shape": "C1-C2-C5-C6 162°; C2-C5-C6-C7 92°; C6-C7-C8-C9 -169°; N15 on C16 axial; C5 on C21 equatorial", "relative_energy_ev": 0.031}
{"conformer": "4", "shape": "C1-C2-C5-C6 165°; C2-C5-C6-C7 -132°; C6-C7-C8-C9 -172°", "relative_energy_ev": 0.208}
{"conformer": "5", "shape": "C1-C2-C5-C6 -46°; C2-C5-C6-C7 -111°; C6-C7-C8-C9 158°", "relative_energy_ev": 0.247}

**C[C@H]1CCCCCN[C@H]1F**

{"conformer": "1", "shape": "differs in other angles", "relative_energy_ev": 0.000}
{"conformer": "2", "shape": "differs in other angles", "relative_energy_ev": 0.021}
{"conformer": "3", "shape": "differs in other angles", "relative_energy_ev": 0.103}
{"conformer": "4", "shape": "differs in other angles", "relative_energy_ev": 0.190}
{"conformer": "5", "shape": "differs in other angles", "relative_energy_ev": 0.200}

**C[C@H]1CCCCCN[C@@H]1F**

{"conformer": "1", "shape": "differs in other angles", "relative_energy_ev": 0.000}
{"conformer": "2", "shape": "differs in other angles", "relative_energy_ev": 0.160}
{"conformer": "3", "shape": "differs in other angles", "relative_energy_ev": 0.231}
{"conformer": "4", "shape": "differs in other angles", "relative_energy_ev": 0.271}
{"conformer": "5", "shape": "differs in other angles", "relative_energy_ev": 0.340}

**C#Cc1ccc(C(=O)Oc2cccc(OC)c2C)cc1**

{"conformer": "1", "shape": "C5-C6-C7-O8 0°; C6-C7-O9-C10 179°; C7-O9-C10-C11 109°; C13-C14-O15-C16 -1°", "relative_energy_ev": 0.000}
{"conformer": "2", "shape": "C5-C6-C7-O8 -178°; C6-C7-O9-C10 180°; C7-O9-C10-C11 -110°; C13-C14-O15-C16 98°", "relative_energy_ev": 0.108}
{"conformer": "3", "shape": "C5-C6-C7-O8 177°; C6-C7-O9-C10 179°; C7-O9-C10-C11 73°; C13-C14-O15-C16 94°", "relative_energy_ev": 0.157}